Computed geometry (gas phase, Å, at the energy minimum)

24
C11H10N2O
N 1.36 -2.20 0.19
H 1.88 -1.96 4.04
C -0.92 3.18 -1.52
O 1.64 -3.00 2.25
C 1.44 -2.88 3.66
H 0.38 -2.88 3.89
H -1.98 1.19 -4.04
C -0.06 -0.13 1.24
H 0.07 2.50 0.26
H -0.88 4.22 -1.23
C 0.12 -0.17 -0.13
C -0.39 2.21 -0.67
C -0.43 0.86 -1.03
C -1.49 2.82 -2.73
N 0.44 -1.05 2.07
C 0.86 -1.26 -0.60
H -1.90 3.57 -3.39
C -1.53 1.48 -3.10
C 1.12 -2.04 1.49
H -1.07 -0.54 -2.53
H 1.93 -3.74 4.09
H -0.63 0.66 1.71
C -1.01 0.51 -2.25
H 1.06 -1.36 -1.66
SMILES: COc1ncc(-c2ccccc2)cn1

19
C7H8N2O2
O -1.99 0.27 2.21
C 0.62 -0.05 -0.78
C 1.62 -0.18 -1.88
H -0.75 0.18 3.88
C 1.27 0.39 -3.23
C -1.10 0.15 1.24
H 1.83 -1.08 0.65
C -0.62 0.58 -0.91
C 0.90 -0.58 0.48
N -1.49 0.69 0.08
H 2.10 0.22 -3.90
H -0.92 1.02 -1.86
H 0.37 -0.08 -3.62
C -1.65 -0.29 3.48
O 2.68 -0.74 -1.68
H 1.07 1.46 -3.15
N 0.05 -0.49 1.50
H -2.50 -0.09 4.12
H -1.48 -1.36 3.39
SMILES: COc1ncc(C(C)=O)cn1

21
C8H10N2O
H -1.00 -1.68 -1.01
H -1.24 -1.92 4.61
H -0.16 2.09 -3.54
C 0.10 0.14 -0.68
H 0.16 2.65 -1.84
O -0.48 -0.71 3.20
N -0.80 -1.31 1.01
C -0.31 -0.47 1.90
C 0.57 0.94 0.37
H 1.12 1.85 0.17
H -0.12 -0.28 -2.78
C 0.31 0.45 -2.11
C -0.59 -0.99 -0.27
H 2.31 1.35 -1.81
C 1.58 1.11 -2.57
C -1.20 -1.90 3.53
H -2.21 -1.86 3.12
H 2.00 0.79 -3.51
H -0.70 -2.78 3.14
N 0.38 0.66 1.65
C 0.30 1.88 -2.59
SMILES: COc1ncc(C2CC2)cn1

15
C5H6N2O2
C -0.47 0.33 -1.91
O -0.90 1.37 1.34
N 0.36 -0.39 0.57
H -0.92 1.70 3.32
O 0.76 -1.43 -2.90
H 1.43 -1.92 -0.30
H -0.76 -0.02 2.88
H -0.81 0.64 -2.89
N -0.89 1.04 -0.87
C -0.45 0.63 0.32
C 0.38 -0.76 -1.78
H 1.33 -2.16 -2.65
C -0.45 1.00 2.64
C 0.77 -1.09 -0.49
H 0.63 1.06 2.71
SMILES: COc1ncc(O)cn1